## Calculated bonds broken and formed (gas phase, 298.15 K, bond dissociation enthalpies in kcal/mol, ±0.5 kcal/mol)

OCC=COO + CCl → COO + OCC=CCl
Broken: O-C in OCC=COO 82.7, C-Cl in CCl 83.6
Formed: O-C in COO 68.0, C-Cl in OCC=CCl 94.9
ΔH = 166.3 - 162.9 = 3.4 kcal/mol

COOC=CCCN + [H][H] → CN + CC=COOC
Broken: C-C in COOC=CCCN 67.3, H-H in [H][H] 104.1
Formed: C-H in CN 92.7, C-H in CC=COOC 86.1
ΔH = 171.4 - 178.8 = -7.4 kcal/mol

COCC(=O)CC1CC1 + S → SCC1CC1 + COCC=O
Broken: C-C in COCC(=O)CC1CC1 80.6, S-H in S 90.9
Formed: C-S in SCC1CC1 72.3, C-H in COCC=O 88.8
ΔH = 171.5 - 161.1 = 10.4 kcal/mol